# Calculated tautomeric equilibria (gas phase, 298.15 K, ±0.9 kcal/mol)

tautomer A: tautomer B; ΔH (A to B) (kcal/mol); ΔG (A to B) (kcal/mol); B at equilibrium (%)
O=C(NCC(=O)N1CCCNC1)c1cc(F)cc(S)c1: OC(=CN=C(O)C1=CC(F)=CC(=S)C1)N1CCCNC1; 53.4; 53.6; <1
O=C(NCC(=O)N1CCCNC1)c1cc(F)cc(S)c1: OC(=CN=C(O)C1=CC(=S)CC(F)=C1)N1CCCNC1; 51.2; 51.3; <1
O=C(NCC(=O)N1CCCNC1)c1cc(F)cc(S)c1: O=C(NC=C(O)N1CCCNC1)c1cc(F)cc(S)c1; 25.3; 25.6; <1
O=C(NCC(=O)N1CCCNC1)c1cc(F)cc(S)c1: O=C(C=NC(O)=C1C=C(F)CC(=S)C1)N1CCCNC1; 49.9; 50.0; <1